Heats of reaction (calculated, isolated molecules, 298.15 K, ±0.6 kcal/mol)

| reaction | type | reaction enthalpy (kcal/mol) | Gibbs energy of reaction (kcal/mol) |
| --- | --- | --- | --- |
| C=CC=CC(=O)Cl + Br -> C=CC=CC(=O)Br + Cl | reverse of the exchange of bromine for chlorine | -1.0 | -1.1 |
| C=CC(O)CC(=O)Br -> C=CC=CC(=O)Br + O | reverse of the addition of water to the C=C bond | 5.4 | -6.0 |
| C=CC=CC(O)C(=C)C -> C=CC=CC(=O)C(=C)C + [H][H] | reverse of the hydrogenation of the C=O bond | 11.1 | 2.5 |
| C=CC=CC(=O)C(C)(C)O -> C=CC=CC(=O)C(=C)C + O | reverse of the addition of water to the C=C bond | 13.7 | 2.0 |
| CC(C)(C)C(=O)C=CC1CC=CCC1 -> C=CC=CC(=O)C(C)(C)C + C=CC=C | reverse of the Diels-Alder reaction with 1,3-butadiene | 35.7 | 21.0 |
| C=CCCC(=O)C(C)(C)C -> C=CC=CC(=O)C(C)(C)C + [H][H] | reverse of the hydrogenation of the C=C bond | 23.3 | 14.5 |